**Tautomeric equilibria (computed, gas phase, 298.15 K, ±0.02 eV)**

tautomer A	tautomer B	ΔH (A to B) (eV)	ΔG (A to B) (eV)	B at equilibrium (%)
C=C(O)C(C)CCC(C)(C)C	CC(=O)C(C)CCC(C)(C)C	-0.534	-0.572	>99
CC(O)=C(C)CCC(C)(C)C	CC(=O)C(C)CCC(C)(C)C	-0.486	-0.485	>99
C=C(O)C(C)CCC(C)C	CC(=O)C(C)CCC(C)C	-0.488	-0.528	>99
CC(O)=C(C)CCC(C)C	CC(=O)C(C)CCC(C)C	-0.483	-0.471	>99
C=C(O)C(C)CCC(F)(F)F	CC(=O)C(C)CCC(F)(F)F	-0.482	-0.489	>99
CC(O)=C(C)CCC(F)(F)F	CC(=O)C(C)CCC(F)(F)F	-0.493	-0.461	>99
CC(=O)C(C)CC=C(N)O	CC(=O)C(C)CCC(N)=O	-0.905	-0.923	>99
CC(O)=C(C)CC=C(N)O	CC(=O)C(C)CCC(N)=O	-1.533	-1.491	>99
CC(=O)C(C)CCC(=N)O	CC(=O)C(C)CCC(N)=O	-0.579	-0.570	>99
CC(O)=C(C)CCC(=N)O	CC(=O)C(C)CCC(N)=O	-0.941	-0.950	>99
CC(O)=C(C)CCCO	CC(=O)C(C)CCCO	-0.390	-0.390	>99
C=C(O)C(C)CCCO	CC(=O)C(C)CCCO	-0.573	-0.537	>99
CC(O)=C(C)CCF	CC(=O)C(C)CCF	-0.448	-0.472	>99
C=C(O)C(C)CCF	CC(=O)C(C)CCF	-0.498	-0.524	>99
C=C(O)CCC(C)C	CC(=O)CCC(C)C	-0.497	-0.528	>99
CC(O)=CCC(C)C	CC(=O)CCC(C)C	-0.416	-0.435	>99
C=C(O)CCC(C)C(C)=O	CC(=O)CCC(C)C(C)=O	-0.518	-0.527	>99
CC(=O)C(C)CC=C(C)O	CC(=O)CCC(C)C(C)=O	-0.358	-0.400	>99
C=C(O)CCC(C)C(=C)O	CC(=O)CCC(C)C(C)=O	-1.102	-1.128	>99
C=C(O)C(C)CC=C(C)O	CC(=O)CCC(C)C(C)=O	-0.993	-1.012	>99